Calculated conformers (gas phase, atoms numbered as in the SMILES, hydrogens last, from a machine-learned potential, ±0.4 kJ/mol)

**C=CO[C@@H](/C=C/c1ccc(Cl)cc1)C1CC1**

conformer: shape | ΔE (kJ/mol)
- 1: C1-C2-O3-C4 -7°; C2-O3-C4-C5 81°; O3-C4-C5-C6 7°; C5-C6-C7-C8 9°; O3-C4-C14-C15 83° | 0.00
- 2: C1-C2-O3-C4 0°; C2-O3-C4-C5 76°; O3-C4-C5-C6 -134°; C5-C6-C7-C8 172°; O3-C4-C14-C15 153° | 0.36
- 3: C1-C2-O3-C4 -7°; C2-O3-C4-C5 78°; O3-C4-C5-C6 15°; C5-C6-C7-C8 165°; O3-C4-C14-C15 -78° | 2.40
- 4: C1-C2-O3-C4 -176°; C2-O3-C4-C5 68°; O3-C4-C5-C6 -123°; C5-C6-C7-C8 164°; O3-C4-C14-C15 82° | 4.16
- 5: C1-C2-O3-C4 158°; C2-O3-C4-C5 159°; O3-C4-C5-C6 -3°; C5-C6-C7-C8 162°; O3-C4-C14-C15 156° | 5.41

**C=CO[C@@H](/C=C/c1ccc(Cl)cc1)CC#N**

- 1: C1-C2-O3-C4 0°; C2-O3-C4-C5 73°; O3-C4-C5-C6 -151°; C5-C6-C7-C8 159°; O3-C4-C14-C15 174° | 0.00
- 2: C1-C2-O3-C4 0°; C2-O3-C4-C5 159°; O3-C4-C5-C6 0°; C5-C6-C7-C8 -10°; O3-C4-C14-C15 176° | 1.79
- 3: C1-C2-O3-C4 -9°; C2-O3-C4-C5 83°; O3-C4-C5-C6 6°; C5-C6-C7-C8 -179°; O3-C4-C14-C15 65° | 2.68
- 4: C1-C2-O3-C4 -6°; C2-O3-C4-C5 78°; O3-C4-C5-C6 18°; C5-C6-C7-C8 18°; O3-C4-C14-C15 -62° | 4.05
- 5: C1-C2-O3-C4 -1°; C2-O3-C4-C5 160°; O3-C4-C5-C6 -127°; C5-C6-C7-C8 -171°; O3-C4-C14-C15 -66° | 4.28

**C=CO[C@@H](/C=C\c1ccc(Cl)cc1)CC#N**

- 1: C1-C2-O3-C4 1°; C2-O3-C4-C5 80°; O3-C4-C5-C6 -124°; C5-C6-C7-C8 -49°; O3-C4-C14-C15 176° | 0.00
- 2: C1-C2-O3-C4 -1°; C2-O3-C4-C5 80°; O3-C4-C5-C6 -131°; C5-C6-C7-C8 -42°; O3-C4-C14-C15 65° | 4.46
- 3: C1-C2-O3-C4 1°; C2-O3-C4-C5 77°; O3-C4-C5-C6 -130°; C5-C6-C7-C8 -45°; O3-C4-C14-C15 -64° | 5.30
- 4: C1-C2-O3-C4 -168°; C2-O3-C4-C5 71°; O3-C4-C5-C6 -119°; C5-C6-C7-C8 -52°; O3-C4-C14-C15 176° | 6.25
- 5: C1-C2-O3-C4 156°; C2-O3-C4-C5 161°; O3-C4-C5-C6 -129°; C5-C6-C7-C8 -98°; O3-C4-C14-C15 177° | 14.28

**C=CO[C@@H](/C=C/c1ccc(Cl)cc1)CC(C)=O**

- 1: C1-C2-O3-C4 0°; C2-O3-C4-C5 74°; O3-C4-C5-C6 -145°; C5-C6-C7-C8 -14°; O3-C4-C14-C15 166° | 0.00
- 2: C1-C2-O3-C4 -7°; C2-O3-C4-C5 81°; O3-C4-C5-C6 7°; C5-C6-C7-C8 166°; O3-C4-C14-C15 64° | 1.55
- 3: C1-C2-O3-C4 -8°; C2-O3-C4-C5 82°; O3-C4-C5-C6 7°; C5-C6-C7-C8 -173°; O3-C4-C14-C15 64° | 1.64
- 4: C1-C2-O3-C4 -2°; C2-O3-C4-C5 161°; O3-C4-C5-C6 -137°; C5-C6-C7-C8 175°; O3-C4-C14-C15 165° | 1.76
- 5: C1-C2-O3-C4 -1°; C2-O3-C4-C5 77°; O3-C4-C5-C6 -134°; C5-C6-C7-C8 9°; O3-C4-C14-C15 55° | 4.18

**C=CO[C@@H](/C=C\c1ccc(Cl)cc1)CN**

- 1: C1-C2-O3-C4 -3°; C2-O3-C4-C5 74°; O3-C4-C5-C6 -168°; C5-C6-C7-C8 -131°; O3-C4-C14-N15 60° | 0.00
- 2: C1-C2-O3-C4 -174°; C2-O3-C4-C5 68°; O3-C4-C5-C6 -132°; C5-C6-C7-C8 141°; O3-C4-C14-N15 -61° | 3.89
- 3: C1-C2-O3-C4 -2°; C2-O3-C4-C5 73°; O3-C4-C5-C6 16°; C5-C6-C7-C8 47°; O3-C4-C14-N15 60° | 4.82
- 4: C1-C2-O3-C4 -2°; C2-O3-C4-C5 80°; O3-C4-C5-C6 -132°; C5-C6-C7-C8 138°; O3-C4-C14-N15 69° | 5.66
- 5: C1-C2-O3-C4 -2°; C2-O3-C4-C5 73°; O3-C4-C5-C6 14°; C5-C6-C7-C8 -136°; O3-C4-C14-N15 178° | 9.69

**C=CO[C@@H](/C=C/c1ccc(Cl)cc1)N(C)C**

- 1: C1-C2-O3-C4 -13°; C2-O3-C4-C5 86°; O3-C4-C5-C6 0°; C5-C6-C7-C8 174°; O3-C4-N14-C15 -61° | 0.00
- 2: C1-C2-O3-C4 -14°; C2-O3-C4-C5 87°; O3-C4-C5-C6 -4°; C5-C6-C7-C8 -18°; O3-C4-N14-C15 66° | 0.18
- 3: C1-C2-O3-C4 -171°; C2-O3-C4-C5 83°; O3-C4-C5-C6 -1°; C5-C6-C7-C8 -14°; O3-C4-N14-C15 66° | 3.18
- 4: C1-C2-O3-C4 -169°; C2-O3-C4-C5 85°; O3-C4-C5-C6 -1°; C5-C6-C7-C8 8°; O3-C4-N14-C15 65° | 3.23